Reaction thermochemistry, calculated (gas phase, 298.15 K, ±2 kJ/mol)

{"reaction": "CC(C)(N)CCO + chlorine, ClCl → CC(N)(CCl)CCO + hydrogen chloride, Cl", "reaction_enthalpy_kj_per_mol": -121, "gibbs_energy_of_reaction_kj_per_mol": -119, "log10_k": 20.8}
{"reaction": "CC(C)(N)CF + methane, C → CC(C)N + CCF", "reaction_enthalpy_kj_per_mol": 25, "gibbs_energy_of_reaction_kj_per_mol": 15, "log10_k": -2.6}